**Conformers (calculated, isolated molecules, atoms numbered as in the SMILES, hydrogens last, machine-learned potential, ±0.1 kcal/mol)**

CS/C=C\C(=O)OC[SiH3]

conformer: shape | energy above the lowest (kcal/mol)
1: C1-S2-C3-C4 180°; C3-C4-C5-O6 0°; C4-C5-O7-C8 -180°; C5-O7-C8-Si9 180° | 0.00
2: C1-S2-C3-C4 179°; C3-C4-C5-O6 1°; C4-C5-O7-C8 179°; C5-O7-C8-Si9 -85° | 0.30
3: C1-S2-C3-C4 179°; C3-C4-C5-O6 -179°; C4-C5-O7-C8 -179°; C5-O7-C8-Si9 179° | 1.11
4: C1-S2-C3-C4 179°; C3-C4-C5-O6 -178°; C4-C5-O7-C8 -179°; C5-O7-C8-Si9 87° | 1.63
5: C1-S2-C3-C4 -177°; C3-C4-C5-O6 175°; C4-C5-O7-C8 178°; C5-O7-C8-Si9 -89° | 1.65

CC(=O)OC[C@@H](C)C=O

1: C1-C2-O4-C5 178°; C2-O4-C5-C6 -91°; O4-C5-C6-C7 -57°; C5-C6-C8-O9 -123° | 0.00
2: C1-C2-O4-C5 179°; C2-O4-C5-C6 80°; O4-C5-C6-C7 57°; C5-C6-C8-O9 -4° | 0.14
3: C1-C2-O4-C5 -180°; C2-O4-C5-C6 -80°; O4-C5-C6-C7 169°; C5-C6-C8-O9 -14° | 0.35
4: C1-C2-O4-C5 -178°; C2-O4-C5-C6 176°; O4-C5-C6-C7 171°; C5-C6-C8-O9 -16° | 0.55
5: C1-C2-O4-C5 178°; C2-O4-C5-C6 -178°; O4-C5-C6-C7 -56°; C5-C6-C8-O9 14° | 0.75